Enthalpies of isomers (calculated, isolated molecules, 298.15 K)

C4H6ClNO2 (±0.8 kJ/mol)

isomer: relative enthalpy (kJ/mol)
O/N=C(\CCl)[C@@H]1CO1: 0.0
O/N=C(/CCl)[C@@H]1CO1: 2.6

C13H11FO2 (±1.1 kJ/mol)

C#CC/C=C/C(=O)OCc1ccc(F)cc1: 0.0
C#CC/C=C\C(=O)OCc1ccc(F)cc1: 8.9

C4H9O4PS (±1.9 kJ/mol)

CC(=O)O[P@@H]CS(C)(=O)=O: 0.0
COC(=O)C[P@@H]S(C)(=O)=O: 67.8

C10H13Br (±2 kJ/mol)

CC[C@@H](Br)Cc1ccccc1: 0.0
CC(C)[C@@H](Br)c1ccccc1: 0.2
CCc1cccc(CCBr)c1: 2.5
CC(C)(C)c1cccc(Br)c1: 5.1
CC(C)(C)c1ccc(Br)cc1: 6.1
CCCCc1cccc(Br)c1: 13.3

C6H10OS (±1.5 kJ/mol)

C=CS[C@@H](C=C)CO: 0.0
C=CCS/C=C\CO: 3.3
C=CS[C@@H](C=C)OC: 37.8

C10H18Cl2N4OSi (±1.2 kJ/mol)

C[Si](C)(C)[C@@H](C[C@@H](Cl)[C@@H]1CO[C@H]1Cl)c1nn[nH]n1: 0.0
C[Si](C)(C)[C@@H](C[C@@H](Cl)[C@H]1CO[C@@H]1Cl)c1nn[nH]n1: 1.2
C[Si](C)(C)[C@@H](C[C@H](Cl)[C@@H]1CO[C@H]1Cl)c1nn[nH]n1: 2.4
C[Si](C)(C)[C@@H](C[C@@H](Cl)[C@H]1CO[C@H]1Cl)c1nn[nH]n1: 3.6

C10H10N4O (±1 kJ/mol)

OCc1ccccc1/C=N/c1cn[nH]n1: 0.0
OCc1ccccc1/C=N\c1cn[nH]n1: 27.6

C9H17N3O3 (±3 kJ/mol)

N[C@@]12CCNC[C@H]1OCNC[C@H]2C(=O)O: 0.0
NC[C@@H]1CCC[C@@H](C=O)[C@]1(NN)C(=O)O: 59.6